Calculated positions (Å), relaxed molecules. Atoms in the order of the SMILES, hydrogens last

Positions:
C1 0.773 2.468 1.410
N2 0.951 1.161 0.799
C3 2.361 0.802 0.822
C4 0.484 1.139 -0.573
N5 -0.767 1.850 -0.823
C6 -1.337 0.820 -1.538
O7 -2.332 0.771 -2.212
C8 -0.209 -0.147 -1.150
C9 -0.662 -1.324 -0.272
C10 -1.596 -0.872 0.850
C11 -1.423 -2.280 -1.195
C12 0.534 -2.061 0.326
H13 1.302 3.265 0.863
H14 -0.283 2.715 1.462
H15 1.169 2.438 2.422
H16 2.518 -0.142 0.304
H17 2.986 1.567 0.338
H18 2.691 0.687 1.854
H19 1.283 1.490 -1.247
H20 -0.909 2.837 -0.975
H21 0.311 -0.529 -2.029
H22 -2.496 -0.404 0.449
H23 -1.097 -0.167 1.513
H24 -1.905 -1.741 1.435
H25 -0.765 -2.677 -1.971
H26 -1.811 -3.120 -0.618
H27 -2.257 -1.775 -1.681
H28 1.274 -2.302 -0.440
H29 1.010 -1.471 1.105
H30 0.199 -2.999 0.771

Bonds of each atom but hydrogen, with their lengths:
C1: N2 1.454, H13 1.102, H14 1.086, H15 1.087
N2: C1 1.454, C3 1.455, C4 1.449
C3: N2 1.455, H16 1.088, H17 1.100, H18 1.090
C4: N2 1.449, N5 1.460, C8 1.571, H19 1.103
N5: C4 1.460, C6 1.377, H20 1.009
C6: N5 1.377, O7 1.203, C8 1.536
O7: C6 1.203
C8: C4 1.571, C6 1.536, C9 1.537, H21 1.090
C9: C8 1.537, C10 1.528, C11 1.531, C12 1.527
C10: C9 1.528, H22 1.091, H23 1.089, H24 1.092
C11: C9 1.531, H25 1.092, H26 1.090, H27 1.089
C12: C9 1.527, H28 1.092, H29 1.087, H30 1.091

Double bond: C6=O7

SMILES: CN(C)[C@@H]1NC(=O)[C@@H]1C(C)(C)C

---

Positions:
C1 -1.899 0.208 -1.753
P2 -0.228 -0.552 -1.641
C3 -0.737 -2.272 -1.243
C4 0.201 -0.008 0.042
C5 1.374 0.568 0.315
C6 1.818 1.052 1.669
O7 2.167 2.422 1.646
C8 0.806 0.780 2.710
N9 -0.009 0.580 3.505
H10 -2.407 -0.186 -2.633
H11 -2.504 -0.006 -0.871
H12 -1.805 1.286 -1.870
H13 0.141 -2.867 -0.997
H14 -1.439 -2.308 -0.410
H15 -1.208 -2.713 -2.121
H16 -0.515 -0.174 0.844
H17 2.101 0.742 -0.471
H18 2.733 0.533 1.957
H19 1.409 2.916 1.322

Bonds of each atom but hydrogen, with their lengths:
C1: P2 1.839, H10 1.090, H11 1.091, H12 1.088
P2: C1 1.839, C3 1.837, C4 1.820
C3: P2 1.837, H13 1.089, H14 1.090, H15 1.090
C4: P2 1.820, C5 1.335, H16 1.088
C5: C4 1.335, C6 1.505, H17 1.085
C6: C5 1.505, O7 1.414, C8 1.477, H18 1.091
O7: C6 1.414, H19 0.961
C8: C6 1.477, N9 1.156
N9: C8 1.156

Double bond: C4=C5
Triple bond: C8#N9

SMILES: CP(C)/C=C/[C@@H](O)C#N